# Bond dissociation enthalpy by substituent (calculated, gas phase, 298.15 K, from a machine-learned potential, ±0.5 kcal/mol)

substituent: molecule; product; bond dissociation enthalpy (kcal/mol)
isopropyl: CC(C)c1cc(CN)[nH]n1; CC(C)c1[c]c(CN)[nH]n1 + [H]; 119.9
tert-butyl: CC(C)(C)c1cc(CN)[nH]n1; CC(C)(C)c1[c]c(CN)[nH]n1 + [H]; 119.8
benzyl: NCc1cc(Cc2ccccc2)n[nH]1; NCc1[c]c(Cc2ccccc2)n[nH]1 + [H]; 120.4
amino: NCc1cc(N)n[nH]1; NCc1[c]c(N)n[nH]1 + [H]; 120.5
formyl: NCc1cc(C=O)n[nH]1; NCc1[c]c(C=O)n[nH]1 + [H]; 121.9
trifluoromethyl: NCc1cc(C(F)(F)F)n[nH]1; NCc1[c]c(C(F)(F)F)n[nH]1 + [H]; 121.8
hydroxy: NCc1cc(O)n[nH]1; NCc1[c]c(O)n[nH]1 + [H]; 121.7
ethyl: CCc1cc(CN)[nH]n1; CCc1[c]c(CN)[nH]n1 + [H]; 120.0
methylthio: CSc1cc(CN)[nH]n1; CSc1[c]c(CN)[nH]n1 + [H]; 121.0
methylsulfonyl: CS(=O)(=O)c1cc(CN)[nH]n1; CS(=O)(=O)c1[c]c(CN)[nH]n1 + [H]; 122.7
carbamoyl: NCc1cc(C(N)=O)n[nH]1; NCc1[c]c(C(N)=O)n[nH]1 + [H]; 122.1
cyclopropyl: NCc1cc(C2CC2)n[nH]1; NCc1[c]c(C2CC2)n[nH]1 + [H]; 120.1
dimethylamino: CN(C)c1cc(CN)[nH]n1; CN(C)c1[c]c(CN)[nH]n1 + [H]; 119.8
hydroxymethyl: NCc1cc(CO)n[nH]1; NCc1[c]c(CO)n[nH]1 + [H]; 120.6
chloro: NCc1cc(Cl)n[nH]1; NCc1[c]c(Cl)n[nH]1 + [H]; 121.8
ethynyl: C#Cc1cc(CN)[nH]n1; C#Cc1[c]c(CN)[nH]n1 + [H]; 121.2
H: NCc1ccn[nH]1; NCc1[c]cn[nH]1 + [H]; 120.4
bromo: NCc1cc(Br)n[nH]1; NCc1[c]c(Br)n[nH]1 + [H]; 121.7
methyl: Cc1cc(CN)[nH]n1; Cc1[c]c(CN)[nH]n1 + [H]; 120.0
methoxy: COc1cc(CN)[nH]n1; COc1[c]c(CN)[nH]n1 + [H]; 121.6

vinyl: C=CCCCCCC#N; [CH2]C=C + [CH2]CCCC#N; 74.5
formyl: N#CCCCCCC=O; [CH2]CCCC#N + [CH2]C=O; 82.5
methoxy: COCCCCCC#N; [CH2]OC + [CH2]CCCC#N; 86.6
amino: N#CCCCCCN; [CH2]CCCC#N + [CH2]N; 81.7
dimethylamino: CN(C)CCCCCC#N; [CH2]N(C)C + [CH2]CCCC#N; 81.0
acetoxy: CC(=O)OCCCCCC#N; [CH2]OC(C)=O + [CH2]CCCC#N; 90.0
nitro: N#CCCCCC[N+](=O)[O-]; [CH2]CCCC#N + [CH2][N+](=O)[O-]; 90.4
isopropyl: CC(C)CCCCCC#N; [CH2]C(C)C + [CH2]CCCC#N; 88.6
hydroxy: N#CCCCCCO; [CH2]CCCC#N + [CH2]O; 86.4
phenyl: N#CCCCCCc1ccccc1; [CH2]CCCC#N + [CH2]c1ccccc1; 77.4
ethynyl: C#CCCCCCC#N; C#C[CH2] + [CH2]CCCC#N; 78.5
aminomethyl: N#CCCCCCCN; [CH2]CCCC#N + [CH2]CN; 88.8
methylsulfonyl: CS(=O)(=O)CCCCCC#N; [CH2]S(C)(=O)=O + [CH2]CCCC#N; 92.2
bromo: N#CCCCCCBr; [CH2]CCCC#N + [CH2]Br; 89.6
acetamido: CC(=O)NCCCCCC#N; [CH2]NC(C)=O + [CH2]CCCC#N; 84.7
carboxy: N#CCCCCCC(=O)O; [CH2]CCCC#N + [CH2]C(=O)O; 86.3
mercapto: N#CCCCCCS; [CH2]CCCC#N + [CH2]S; 82.9
chloro: N#CCCCCCCl; [CH2]CCCC#N + [CH2]Cl; 88.4
hydroxymethyl: N#CCCCCCCO; [CH2]CCCC#N + [CH2]CO; 89.8
H: CCCCCC#N; [CH3] + [CH2]CCCC#N; 89.4